Isomers, computed (isolated molecules, 298.15 K)

C8H4F3NO2 (±0.6 kcal/mol):

{"isomer": "Oc1nccc(C#CC(F)(F)F)c1O", "enthalpy_above_the_lowest_of_these_kcal_per_mol": 13.6}
{"isomer": "O=C(C(=O)C(F)(F)F)c1ccncc1", "enthalpy_above_the_lowest_of_these_kcal_per_mol": 0.0}

C10H9F3N2O2 (±0.3 kcal/mol):

{"isomer": "Nc1ccc([C@H]2C(=O)N[C@H]2OC(F)(F)F)cc1", "enthalpy_above_the_lowest_of_these_kcal_per_mol": 1.1}
{"isomer": "Nc1ccc([C@H]2C(=O)N[C@@H]2OC(F)(F)F)cc1", "enthalpy_above_the_lowest_of_these_kcal_per_mol": 0.0}